Conformers of CC(=O)[C@H]1CC[C@@H](O[C@@H](Cc2ccns2)OC(F)(F)F)O1, computed (isolated molecules, atoms numbered as in the SMILES, hydrogens last, machine-learned potential, ±0.1 kcal/mol):

conformer	shape	energy above the lowest (kcal/mol)
1	C1-C2-C4-C5 -97°; C6-C7-O8-C9 -162°; C7-O8-C9-C10 161°; O8-C9-C10-C11 -68°; C9-C10-C11-C12 -132°	0.00
2	C1-C2-C4-C5 -100°; C6-C7-O8-C9 -159°; C7-O8-C9-C10 162°; O8-C9-C10-C11 -64°; C9-C10-C11-C12 86°	0.98
3	C1-C2-C4-C5 -155°; C6-C7-O8-C9 -164°; C7-O8-C9-C10 157°; O8-C9-C10-C11 -69°; C9-C10-C11-C12 -129°	0.99
4	C1-C2-C4-C5 -94°; C6-C7-O8-C9 -156°; C7-O8-C9-C10 -54°; O8-C9-C10-C11 -168°; C9-C10-C11-C12 -75°	1.30